Proton affinities, calculated (gas phase, 298.15 K, ±0.5 kcal/mol)

SC1CCC(Br)CC1:

{"ion_formed": "[SH2+]C1CCC(Br)CC1", "atom": "S", "proton_affinity_kcal_per_mol": 190.6}

N#Cc1coc(Br)n1:

{"ion_formed": "N#Cc1coc(Br)[nH+]1", "atom": "N", "proton_affinity_kcal_per_mol": 194.4}
{"ion_formed": "[NH+]#Cc1coc(Br)n1", "atom": "N", "proton_affinity_kcal_per_mol": 185.0}

CN(C)CN(C)N=O:

{"ion_formed": "CN(C[NH+](C)C)N=O", "atom": "N", "proton_affinity_kcal_per_mol": 223.0}

NC(=O)C1CN1:

{"ion_formed": "NC(=O)C1C[NH2+]1", "atom": "N", "proton_affinity_kcal_per_mol": 217.9}
{"ion_formed": "NC(=[OH+])C1CN1", "atom": "O", "proton_affinity_kcal_per_mol": 210.7}